Electron affinities of radicals, calculated (isolated molecules, 298.15 K, ±0.03 eV):

radical,anion,electron affinity (eV)
[CH2]C(=O)Nc1ncccc1OC(C)=O,[CH2-]C(=O)Nc1ncccc1OC(C)=O,2.089
[CH2]C(=O)Oc1cccnc1F,[CH2-]C(=O)Oc1cccnc1F,2.300
[CH2]C(=O)Oc1cccnc1C(=O)O,[CH2-]C(=O)Oc1cccnc1C(=O)O,2.511
[CH2]C(=O)Oc1cccnc1NC(C)=O,[CH2-]C(=O)Oc1cccnc1NC(C)=O,2.657
CC(=O)Oc1cccnc1[CH]C(=O)O,CC(=O)Oc1cccnc1[CH-]C(=O)O,2.669
[CH2]C(=O)Oc1cccnc1CC(=O)O,[CH2-]C(=O)Oc1cccnc1CC(=O)O,2.709
CC(=O)[N]c1ncccc1OC(C)=O,CC(=O)[N-]c1ncccc1OC(C)=O,2.926
CC(=O)Oc1cccnc1CC([O])=O,CC(=O)Oc1cccnc1CC(=O)[O-],3.799
CC(=O)Oc1cccnc1C([O])=O,CC(=O)Oc1cccnc1C(=O)[O-],3.808